# Bond dissociation enthalpies of C=CC1CCN(S(C)(=O)=O)CC1 (calculated, gas phase, 298.15 K, ±2 kJ/mol)

bond: radicals formed | bond dissociation enthalpy (kJ/mol)
- C-C: [CH]=C + CS(=O)(=O)N1CC[CH]CC1 | 419.2
- N-S: C=CC1CC[N]CC1 + C[S](=O)=O | 304.6
- C-S: C=CC1CCN([S](=O)=O)CC1 + [CH3] | 307.5
- C-H: [CH]=CC1CCN(S(C)(=O)=O)CC1 + [H] | 465.4
- C-H: C=[C]C1CCN(S(C)(=O)=O)CC1 + [H] | 453.1
- C-H: C=C[C]1CCN(S(C)(=O)=O)CC1 + [H] | 352.4
- C-H: C=CC1[CH]CN(S(C)(=O)=O)CC1 + [H] | 423.4
- C-H: C=CC1C[CH]N(S(C)(=O)=O)CC1 + [H] | 401.5
- C-H: [CH2]S(=O)(=O)N1CCC(C=C)CC1 + [H] | 432.7